Molecules in contact (computed, gas phase, best geometry found, against the relaxed molecules far apart, machine-learned potential, ±0.4 kJ/mol)

{"pair": "C#CC1=CCC1 with fluoromethane, CF", "interaction_energy_kj_per_mol": -11.7, "closest_contact": "H···F 2.68 Å"}
{"pair": "benzene, c1ccccc1 with fluoromethane, CF", "interaction_energy_kj_per_mol": -10.3, "closest_contact": "C···H 2.96 Å"}
{"pair": "CC=C=CCC with acetone, CC(C)=O", "interaction_energy_kj_per_mol": -17.9, "closest_contact": "H···H 2.47 Å"}
{"pair": "O=CC/C=C/F with water, O", "interaction_energy_kj_per_mol": -28.8, "closest_contact": "O···H 1.96 Å"}
{"pair": "tetrahydrofuran, C1CCOC1 with [SiH4]", "interaction_energy_kj_per_mol": -15.0, "closest_contact": "H···H 2.73 Å"}
{"pair": "O=CC(Cl)Cl with thiophene, c1ccsc1", "interaction_energy_kj_per_mol": -20.5, "closest_contact": "H···C 2.60 Å"}
{"pair": "O[C@@H](Cl)[C@@H]1CO1 with formaldehyde, C=O", "interaction_energy_kj_per_mol": -32.0, "closest_contact": "H···O 1.82 Å"}
{"pair": "CSC(Cl)Cl with thiophene, c1ccsc1", "interaction_energy_kj_per_mol": -22.2, "closest_contact": "H···C 2.56 Å"}